## Conformers of O=C1OC[C@@H]([C@@H]2CO2)[C@H]1c1ccncc1 (computed, isolated molecules, atoms numbered as in the SMILES, hydrogens last, ±0.1 kcal/mol)

conformer: shape | energy above the lowest (kcal/mol)
- 1: C4-C5-C6-C7 26°; C5-C9-C10-C11 95° | 0.00
- 2: C4-C5-C6-C7 -101°; C5-C9-C10-C11 91° | 0.56
- 3: C4-C5-C6-C7 37°; C5-C9-C10-C11 -91° | 1.75
- 4: C4-C5-C6-C7 -93°; C5-C9-C10-C11 94° | 1.84